Isomers (calculated, gas phase, 298.15 K, ±1.2 kJ/mol)

C11H13NOS

isomer: relative enthalpy (kJ/mol)
NC(=O)[C@@H]1C=CCC[C@H]1c1cccs1: 0
NC(=O)[C@@H]1C=CCC[C@@H]1c1cccs1: 4

C17H29BrN2O2S2

CN(C)[C@@H](CBr)[C@@H]1C[C@@H]([C@H](S)C(=O)[C@H]2NCC[C@@H]3OCC[C@@H]32)CS1: 0
CN(C)[C@@H](CBr)[C@@H]1C[C@@H]([C@@H](S)C(=O)[C@@H]2NCC[C@H]3OCC[C@@H]32)CS1: 28
CN(C)[C@@H](CBr)[C@@H]1C[C@@H]([C@H](S)C(=O)[C@H]2NCC[C@H]3OCC[C@H]23)CS1: 7
CN(C)[C@@H](CBr)[C@@H]1C[C@@H]([C@H](S)C(=O)[C@@H]2NCC[C@@H]3OCC[C@@H]32)CS1: 8

C7H13NO

NC[C@@H]1CC[C@H]1[C@@H]1CO1: 102
C=CCC/C(CO)=N\C: 29
C=CCCC(=N)CCO: 0
C=C(C)C/C(CC)=N/O: 85

C6H8O2

C#CCCC(=O)OC: 104
CC(=O)C=C=CCO: 130
C#CCC/C(O)=C/O: 178
C=CC(=C)CC(=O)O: 0
C#CC[C@@H](O)CC=O: 150

C13H10N6O

O/N=C(/N=N/c1ccc2ccccc2c1)n1nccn1: 0
O/N=C(\N=N\c1ccc2ccccc2c1)n1nccn1: 5

C9H16O2S

OC[C@@H]1COC[C@@H]2CCSC[C@H]12: 16
OC[C@@H]1COC[C@@H]2CCSC[C@@H]12: 1
OC[C@@H]1COC[C@H]2CCSC[C@@H]12: 5
OC[C@@H]1COC[C@H]2CCSC[C@H]12: 0

C9H7F2N5

FC(F)c1cc(/C=C/c2nnn[nH]2)ccn1: 0
FC(F)c1cc(/C=C\c2nnn[nH]2)ccn1: 10

C12H20N2O3

COC(=O)[C@@H]1[C@@H]2NCC[C@@H]2CC[C@@H]1NC(C)=O: 0
COC(=O)[C@@H]1[C@H]2NCC[C@@H]2CC[C@@H]1NC(C)=O: 15
COC(=O)[C@@H]1[C@@H]2NCC[C@@H]2CC[C@H]1NC(C)=O: 17
COC(=O)[C@@H]1[C@@H]2NCC[C@H]2CC[C@H]1NC(C)=O: 33